# Reaction enthalpies from bond strengths, computed (isolated molecules, 298.15 K, bond dissociation enthalpies in kcal/mol, ±0.5 kcal/mol)

Cc1cnc(C(C)C)o1 + N -> CN + CC(C)c1ncco1: ΔH 16.2 kcal/mol
  broken: C-C in Cc1cnc(C(C)C)o1 114.2, N-H in N 107.2
  formed: C-N in CN 84.2, C-H in CC(C)c1ncco1 121.0

Cc1cnc(C(F)F)[nH]1 + C -> CC + FC(F)c1ncc[nH]1: ΔH 6.6 kcal/mol
  broken: C-C in Cc1cnc(C(F)F)[nH]1 112.5, C-H in C 104.7
  formed: C-C in CC 90.0, C-H in FC(F)c1ncc[nH]1 120.6